Computed reaction enthalpies from bond strengths (isolated molecules, 298.15 K, bond dissociation enthalpies in kJ/mol, from a machine-learned potential, ±1.8 kJ/mol):

N=C=NCC(N)=O + methane, C → CN=C=N + acetamide, CC(N)=O: ΔH 18.6 kJ/mol
  broken: N-C in N=C=NCC(N)=O 300.2, C-H in methane, C 438.0
  formed: N-C in CN=C=N 307.4, C-H in acetamide, CC(N)=O 412.2

N=C=NCC=O + ammonia, N → N=C=NCN + formaldehyde, C=O: ΔH 55.8 kJ/mol
  broken: C-C in N=C=NCC=O 317.4, N-H in ammonia, N 448.6
  formed: C-N in N=C=NCN 341.7, C-H in formaldehyde, C=O 368.5

N=C=NCCCl + hydrogen, [H][H] → CCN=C=N + hydrogen chloride, Cl: ΔH -65.8 kJ/mol
  broken: C-Cl in N=C=NCCCl 359.0, H-H in hydrogen, [H][H] 435.4
  formed: C-H in CCN=C=N 429.1, Cl-H in hydrogen chloride, Cl 431.1

N=C=NCCF + hydrogen chloride, Cl → N=C=NCCl + fluoromethane, CF: ΔH 42.6 kJ/mol
  broken: C-C in N=C=NCCF 355.7, Cl-H in hydrogen chloride, Cl 431.1
  formed: C-Cl in N=C=NCCl 321.5, C-H in fluoromethane, CF 422.7

N=C=NCCN + chlorine, ClCl → N=C=NCCl + NCCl: ΔH -101.8 kJ/mol
  broken: C-C in N=C=NCCN 320.5, Cl-Cl in chlorine, ClCl 242.0
  formed: C-Cl in N=C=NCCl 321.5, C-Cl in NCCl 342.8